# Proton affinity by substituent (computed, gas phase, 298.15 K, ±2 kJ/mol)

| substituent | molecule | product | proton affinity (kJ/mol) |
| --- | --- | --- | --- |
| H | CC(=O)OC(C)C(C)(C)C | CC(=[OH+])OC(C)C(C)(C)C | 849.4 |
| tert-butyl | CC(=O)OC(CC(C)(C)C)C(C)(C)C | CC(=[OH+])OC(CC(C)(C)C)C(C)(C)C | 858.4 |
| cyclobutyl | CC(=O)OC(CC1CCC1)C(C)(C)C | CC(=[OH+])OC(CC1CCC1)C(C)(C)C | 858.8 |
| formyl | CC(=O)OC(CC=O)C(C)(C)C | CC(=[OH+])OC(CC=O)C(C)(C)C | 864.7 |
| acetyl | CC(=O)CC(OC(C)=O)C(C)(C)C | CC(=O)CC(OC(C)=[OH+])C(C)(C)C | 873.1 |
| acetamido | CC(=O)NCC(OC(C)=O)C(C)(C)C | CC(=O)NCC(OC(C)=[OH+])C(C)(C)C | 880.8 |